A distorted molecule: computed positions (Å) and forces (eV/Å, ±0.009); atoms in the order of the SMILES, hydrogens last

**C=C[C@@H](OC(=O)C[C@H]1CO1)C(C)C**

Energy above the relaxed shape: 0.532 eV

{"atoms": ["C", "C", "C", "O", "C", "O", "C", "C", "C", "O", "C", "C", "C", "H", "H", "H", "H", "H", "H", "H", "H", "H", "H", "H", "H", "H", "H", "H", "H"],
 "positions": [[0.757, 1.681, -2.785], [0.023, 2.179, -1.812], [-0.431, 1.447, -0.603], [0.108, 0.131, -0.6], [-0.735, -0.858, -0.521], [-2.003, -0.766, -0.468], [-0.025, -2.212, -0.538], [-0.779, -3.29, 0.203], [-0.034, -4.369, 0.881], [-0.55, -3.316, 1.616], [-0.045, 2.189, 0.714], [1.525, 2.233, 0.84], [-0.683, 1.456, 1.911], [1.132, 0.652, -2.765], [1.028, 2.252, -3.659], [-0.309, 3.198, -1.852], [-1.513, 1.349, -0.591], [0.975, -2.113, -0.172], [0.075, -2.51, -1.592], [-1.811, -3.454, -0.087], [-0.539, -5.325, 0.988], [1.051, -4.394, 0.755], [-0.408, 3.142, 0.647], [1.933, 1.254, 0.914], [1.977, 2.721, -0.008], [1.775, 2.776, 1.763], [-0.394, 2.029, 2.835], [-0.218, 0.45, 2.022], [-1.717, 1.378, 1.804]],
 "forces": [[0.726, -0.888, -0.715], [-0.292, -0.041, 0.34], [-0.305, 1.033, 0.754], [0.706, 0.462, 0.088], [-4.315, -1.56, 0.237], [4.099, -0.112, -0.138], [-0.871, 0.027, -0.501], [0.478, 0.136, 0.143], [0.162, -0.597, -1.251], [-0.468, 0.862, 0.673], [2.088, -3.69, -0.193], [-1.579, 0.901, 0.669], [3.025, 0.55, 0.695], [-0.257, 0.413, 0.09], [-0.018, 0.185, 0.049], [-0.158, 0.404, -0.073], [-0.138, 0.024, -0.234], [0.551, 0.104, 0.417], [-0.145, 0.118, 0.108], [0.088, 0.033, 0.046], [0.192, 0.045, 0.152], [-0.231, -0.067, 0.162], [-1.001, 2.534, -0.232], [0.209, -0.888, 0.069], [0.106, 0.268, -0.228], [0.076, -0.086, -0.312], [-0.573, -0.586, -0.714], [-0.486, 0.578, -0.108], [-1.668, -0.16, 0.006]]}